Proton affinities (calculated, isolated molecules, 298.15 K, ±0.5 kcal/mol):

Sc1ccc(Cl)cc1

ion formed,atom,proton affinity (kcal/mol)
[SH2+]c1ccc(Cl)cc1,S,185.8

[N-]=[N+]=Nc1ccc(O)cc1

ion formed,atom,proton affinity (kcal/mol)
[N-]=[N+]=Nc1ccc([OH2+])cc1,O,176.3

[N-]=[N+]=Nc1ccc(S)cc1

ion formed,atom,proton affinity (kcal/mol)
[N-]=[N+]=Nc1ccc([SH2+])cc1,S,188.7

[SiH3]c1ccc(-c2ccncc2)cc1

ion formed,atom,proton affinity (kcal/mol)
[SiH3]c1ccc(-c2cc[nH+]cc2)cc1,N,227.9

C#Cc1cccc(C(C)=O)c1

ion formed,atom,proton affinity (kcal/mol)
C#Cc1cccc(C(C)=[OH+])c1,O,203.3

C#Cc1cccc(O)c1

ion formed,atom,proton affinity (kcal/mol)
C#Cc1cccc([OH2+])c1,O,175.9

CC(=O)Nc1cccc(C#N)c1

ion formed,atom,proton affinity (kcal/mol)
CC(=[OH+])Nc1cccc(C#N)c1,O,204.2
CC(=O)Nc1cccc(C#[NH+])c1,N,198.2

CC(=O)Nc1cccc(C(C)C)c1

ion formed,atom,proton affinity (kcal/mol)
CC(=[OH+])Nc1cccc(C(C)C)c1,O,216.8

CC(=O)Nc1cccc(C(F)(F)F)c1

ion formed,atom,proton affinity (kcal/mol)
CC(=[OH+])Nc1cccc(C(F)(F)F)c1,O,206.6

CC(=O)Nc1cccc(C2CC2)c1

ion formed,atom,proton affinity (kcal/mol)
CC(=[OH+])Nc1cccc(C2CC2)c1,O,213.8